**Geometry (computed, isolated molecules, Å, at the energy minimum)**

28
C9H17FSi
H 1.82 -1.45 -2.37
C -1.56 1.36 2.02
H 0.84 -3.66 -1.78
H -1.68 2.21 2.69
F -1.77 -0.13 -3.06
H 0.15 2.86 -0.32
H -1.91 0.47 2.55
H -2.20 1.52 1.16
C 0.40 -0.33 0.41
H 1.01 0.04 3.56
H 2.34 0.86 2.75
C -0.31 -1.92 -2.59
Si 0.23 1.17 1.50
C 0.77 -0.28 -0.87
H 0.70 3.58 1.19
H 1.01 0.68 -1.32
H 1.18 1.79 3.70
H -2.44 -1.98 -2.69
H -0.12 -2.22 -3.61
C -1.64 -1.32 -2.35
C 0.29 -2.77 -1.50
C 1.29 0.95 3.02
H 1.81 2.60 0.22
C 0.90 -1.44 -1.80
H -1.79 -1.08 -1.29
H 0.18 -1.31 0.83
C 0.77 2.69 0.55
H -0.28 -2.87 -0.59

Structure: C[Si](C)(C)/C=C/[C@H]1C[C@H]1CF